## Conformers (calculated, isolated molecules, atoms numbered as in the SMILES, hydrogens last, ±0.1 kcal/mol)

### C=C/C=C/C(=O)CSC

conformer: shape | energy above the lowest (kcal/mol)
1: C1-C2-C3-C4 -180°; C3-C4-C5-O6 5°; C4-C5-C7-S8 -73°; C5-C7-S8-C9 -64° | 0.00
2: C1-C2-C3-C4 -179°; C3-C4-C5-O6 -176°; C4-C5-C7-S8 -81°; C5-C7-S8-C9 -65° | 0.61
3: C1-C2-C3-C4 179°; C3-C4-C5-O6 178°; C4-C5-C7-S8 -175°; C5-C7-S8-C9 -68° | 2.54
4: C1-C2-C3-C4 -180°; C3-C4-C5-O6 2°; C4-C5-C7-S8 60°; C5-C7-S8-C9 -177° | 2.92

### C=C/C=C\C(=O)Cc1ccc(C#N)cc1

1: C1-C2-C3-C4 -180°; C3-C4-C5-O6 4°; C4-C5-C7-C8 -69°; C5-C7-C8-C9 116° | 0.00
2: C1-C2-C3-C4 -180°; C3-C4-C5-O6 -5°; C4-C5-C7-C8 70°; C5-C7-C8-C9 -120° | 0.01
3: C1-C2-C3-C4 180°; C3-C4-C5-O6 0°; C4-C5-C7-C8 72°; C5-C7-C8-C9 -119° | 0.02
4: C1-C2-C3-C4 179°; C3-C4-C5-O6 1°; C4-C5-C7-C8 72°; C5-C7-C8-C9 66° | 0.02

### C=C/C=C/C(=O)Cc1ccc(Cl)cc1

1: C1-C2-C3-C4 179°; C3-C4-C5-O6 177°; C4-C5-C7-C8 78°; C5-C7-C8-C9 52° | 0.00
2: C1-C2-C3-C4 179°; C3-C4-C5-O6 -5°; C4-C5-C7-C8 65°; C5-C7-C8-C9 -119° | 0.05
3: C1-C2-C3-C4 -179°; C3-C4-C5-O6 -1°; C4-C5-C7-C8 70°; C5-C7-C8-C9 64° | 0.06
4: C1-C2-C3-C4 180°; C3-C4-C5-O6 -2°; C4-C5-C7-C8 -177°; C5-C7-C8-C9 102° | 0.92
5: C1-C2-C3-C4 -180°; C3-C4-C5-O6 180°; C4-C5-C7-C8 180°; C5-C7-C8-C9 89° | 0.98

### C=C/C=C\C(=O)Cc1ccc(Cl)cc1

1: C1-C2-C3-C4 -180°; C3-C4-C5-O6 4°; C4-C5-C7-C8 -69°; C5-C7-C8-C9 -60° | 0.00
2: C1-C2-C3-C4 180°; C3-C4-C5-O6 -5°; C4-C5-C7-C8 -175°; C5-C7-C8-C9 101° | 0.81

### C=CCC(=O)/C=C\C1CC1

1: C1-C2-C3-C4 117°; C2-C3-C4-O5 107°; C3-C4-C6-C7 -177°; C6-C7-C8-C9 147° | 0.00
2: C1-C2-C3-C4 130°; C2-C3-C4-O5 5°; C3-C4-C6-C7 -179°; C6-C7-C8-C9 147° | 0.00
3: C1-C2-C3-C4 135°; C2-C3-C4-O5 67°; C3-C4-C6-C7 32°; C6-C7-C8-C9 155° | 2.26

### C=CCC(=O)/C=C/CC

1: C1-C2-C3-C4 -117°; C2-C3-C4-O5 -108°; C3-C4-C6-C7 180°; C6-C7-C8-C9 1° | 0.00
2: C1-C2-C3-C4 -127°; C2-C3-C4-O5 -7°; C3-C4-C6-C7 2°; C6-C7-C8-C9 2° | 0.00
3: C1-C2-C3-C4 -128°; C2-C3-C4-O5 -7°; C3-C4-C6-C7 1°; C6-C7-C8-C9 120° | 0.02
4: C1-C2-C3-C4 124°; C2-C3-C4-O5 93°; C3-C4-C6-C7 1°; C6-C7-C8-C9 -118° | 0.04
5: C1-C2-C3-C4 -130°; C2-C3-C4-O5 -5°; C3-C4-C6-C7 -178°; C6-C7-C8-C9 1° | 0.06